Bonds broken and formed (computed, gas phase, 298.15 K, bond dissociation enthalpies in kJ/mol, ±1.9 kJ/mol)

C#CCC=CC=N + hydrogen chloride, Cl → C#CCC=CCl + C=N; broken C-C in C#CCC=CC=N 437.1, Cl-H in hydrogen chloride, Cl 431.1; formed C-Cl in C#CCC=CCl 400.3, C-H in C=N 401.1; ΔH 868.2 - 801.4 = 66.8 kJ/mol